## Reaction energies (calculated, gas phase, 298.15 K, machine-learned potential, ±0.02 eV)

reaction: type, reaction enthalpy (eV), Gibbs energy of reaction (eV), log10 K
BrC1C=COC=C1 + Br (hydrogen bromide) = BrC1C=COC(Br)C1: addition of hydrogen bromide to the C=C bond, -0.535, -0.053, 0.9
BrC1C=COC=C1 + [H][H] (hydrogen) = BrC1C=COCC1: hydrogenation of the C=C bond, -1.069, -0.675, 11.4
BrC1C=COC=C1 + Cl (hydrogen chloride) = ClC1COC=CC1Br: addition of hydrogen chloride to the C=C bond, -0.394, 0.088, -1.5
BrC1C=COC=C1 + ClCl (chlorine) = ClC1(Br)C=COC=C1 + Cl (hydrogen chloride): chlorination of a saturated carbon, -1.163, -1.133, 19.1
BrC1C=COC=C1 + O (water) = OC1COC=CC1Br: addition of water to the C=C bond, -0.269, 0.242, -4.1
BrC1C=COC=C1 + Cl (hydrogen chloride) = ClC1C=COC=C1 + Br (hydrogen bromide): exchange of bromine for chlorine, 0.125, 0.125, -2.1
BrC1C=COC=C1 + N (ammonia) = NC1C=COC=C1 + Br (hydrogen bromide): exchange of bromine for amino, 0.261, 0.290, -4.9
BrC1C=COC=C1 + Br (hydrogen bromide) = BrC1C=COCC1Br: addition of hydrogen bromide to the C=C bond, -0.487, -0.004, 0.1
NC#CC1CCCCC1 + [H][H] (hydrogen) = NC=CC1CCCCC1: hydrogenation of the C#C bond to C=C, -1.925, -1.490, 25.2
NC#CC1CCCCC1 + ClCl (chlorine) = NC#CC1(Cl)CCCCC1 + Cl (hydrogen chloride): chlorination of a saturated carbon, -1.383, -1.335, 22.6
NC#CC1CCCCC1 + ClCl (chlorine) = NC#CC1CCCCC1Cl + Cl (hydrogen chloride): chlorination of a saturated carbon, -1.387, -1.349, 22.8
NC#CC1CCCCC1 + C (methane) = C#CN (aminoacetylene) + CC1CCCCC1 (methylcyclohexane): exchange of groups with methane, 0.208, 0.186, -3.1
FC#CCC1CO1 + ClCl (chlorine) = FC#CCC1OC1Cl + Cl (hydrogen chloride): chlorination of a saturated carbon, -1.311, -1.275, 21.6
FC#CCC1CO1 + ClCl (chlorine) = FC#CCC1(Cl)CO1 + Cl (hydrogen chloride): chlorination of a saturated carbon, -1.343, -1.306, 22.1
FC#CCC1CO1 + C (methane) = C#CF (fluoroacetylene) + CCC1CO1 (ethyloxirane): exchange of groups with methane, 0.215, 0.203, -3.4
FC#CCC1CO1 + [H][H] (hydrogen) = FC=CCC1CO1: hydrogenation of the C#C bond to C=C, -2.533, -2.137, 36.1
FC#CCC1CO1 + C (methane) = CC#CF + CC1CO1 (methyloxirane): exchange of groups with methane, 0.049, 0.005, -0.1
FC#CCC1CO1 + O (water) = OCC(O)CC#CF: opening of the epoxide with water, -1.023, -0.558, 9.4
C1NC2ONCC2CS1 + OO (hydrogen peroxide) = O=S1CNC2ONCC2C1 + O (water): oxidation of the sulfur atom with hydrogen peroxide, -2.287, -2.225, 37.6
C1NC2ONCC2CS1 + ClCl (chlorine) = ClC1NOC2NCSCC12 + Cl (hydrogen chloride): chlorination of a saturated carbon, -1.301, -1.277, 21.6
C1NC2ONCC2CS1 + ClCl (chlorine) = ClC1NC2ONCC2CS1 + Cl (hydrogen chloride): chlorination of a saturated carbon, -1.254, -1.230, 20.8
CO[SiH2]P(C)C + ClCl (chlorine) = CO[SiH2]P(C)CCl + Cl (hydrogen chloride): chlorination of a saturated carbon, -1.144, -1.116, 18.9
CO[SiH2]P(C)C + ClCl (chlorine) = CP(C)[SiH2]OCCl + Cl (hydrogen chloride): chlorination of a saturated carbon, -1.365, -1.312, 22.2
C=C(C)C1COC1=O + Cl (hydrogen chloride) = CC(CCl)C1COC1=O: addition of hydrogen chloride to the C=C bond, -0.595, -0.119, 2.0
C=C(C)C1COC1=O + C=CC=C (1,3-butadiene) = CC1(C2COC2=O)CC=CCC1: Diels-Alder reaction with 1,3-butadiene, -1.734, -1.056, 17.9
C=C(C)C1COC1=O + BrBr (bromine) = CC(Br)(CBr)C1COC1=O: addition of bromine to the C=C bond, -1.255, -0.727, 12.3
C=C(C)C1COC1=O + ClCl (chlorine) = C=C(C)C1C(=O)OC1Cl + Cl (hydrogen chloride): chlorination of a saturated carbon, -1.282, -1.248, 21.1
C=C(C)C1COC1=O + C (methane) = C=CC (propene) + CC1COC1=O: exchange of groups with methane, 0.227, 0.139, -2.4
C=C(C)C1COC1=O + C (methane) = C=CC1COC1=O + CC (ethane): exchange of groups with methane, 0.284, 0.242, -4.1
C=C(C)C1COC1=O + Br (hydrogen bromide) = CC(C)(Br)C1COC1=O: addition of hydrogen bromide to the C=C bond, -0.852, -0.357, 6.0
C=C(C)C1COC1=O + [H][H] (hydrogen) = CC(C)C1COC1=O: hydrogenation of the C=C bond, -1.283, -0.895, 15.1
CSC1(C)CCCCO1 + ClCl (chlorine) = CSC1(C)CCCC(Cl)O1 + Cl (hydrogen chloride): chlorination of a saturated carbon, -1.537, -1.511, 25.5
CSC1(C)CCCCO1 + OO (hydrogen peroxide) = CS(=O)C1(C)CCCCO1 + O (water): oxidation of the sulfur atom with hydrogen peroxide, -2.300, -2.232, 37.7
CSC1(C)CCCCO1 + ClCl (chlorine) = CSC1(C)CC(Cl)CCO1 + Cl (hydrogen chloride): chlorination of a saturated carbon, -1.391, -1.349, 22.8
CCC(=O)CCl + NO (hydroxylamine) = CCC(CCl)=NO + O (water): oxime formation, -0.493, -0.414, 7.0
CCC(=O)CCl + O (water) = CCC(=O)CO + Cl (hydrogen chloride): exchange of chlorine for hydroxyl, 0.070, 0.103, -1.7
CCC(=O)CCl + O (water) = CCC(O)(O)CCl: hydration of the carbonyl group, -0.323, 0.209, -3.5
CCC(=O)CCl + C (methane) = CCC(C)=O (2-butanone) + CCl (chloromethane): exchange of groups with methane, 0.041, -0.028, 0.5
CCC(=O)CCl + CO (methanol) = CCC(O)(CCl)OC: addition of methanol to the carbonyl group, -0.436, 0.155, -2.6
CCC(=O)CCl + ClCl (chlorine) = O=C(CCl)CCCl + Cl (hydrogen chloride): chlorination of a saturated carbon, -1.190, -1.159, 19.6
CCC(=O)CCl + CN (methylamine) = CCC(CCl)=NC + O (water): imine formation with methylamine, -0.038, 0.041, -0.7
CCC(=O)CCl + [H][H] (hydrogen) = CCC(O)CCl: hydrogenation of the C=O bond, -0.768, -0.362, 6.1